## Computed enthalpies of isomers (gas phase, 298.15 K, ±1.1 kJ/mol)

### C11H13N7O4

isomer,ΔH relative to the lowest isomer listed (kJ/mol)
NC(=O)N(N)[C@H](c1cnn[nH]1)[C@H](O)C(=O)Oc1ccccn1,2.6
NC(=O)N(N)[C@H](c1cnn[nH]1)[C@@H](O)C(=O)Oc1ccccn1,0.0

### C6H5F3O

isomer,ΔH relative to the lowest isomer listed (kJ/mol)
C#C/C=C\[C@H](O)C(F)(F)F,0.0
C#C/C=C/[C@H](O)C(F)(F)F,0.2